# Geometry of CC(=O)Cc1ccc(B(O)O)s1, C7H9BO3S (computed, isolated molecules, Å, at the energy minimum)

Rotational constants (GHz): 1.914, 0.407, 0.374

21
CC(=O)Cc1ccc(B(O)O)s1
S -1.2165 -0.4080 -0.3855
B -0.2964 -1.8700 -2.6885
H -2.1257 -1.1825 -2.9304
C -0.1979 -0.2219 0.9839
H 0.5540 2.3508 0.1945
C -0.7007 2.0771 1.8971
C 1.0938 -1.4582 -0.5008
C 0.4930 2.7013 1.2251
H 1.7974 -0.8440 1.5076
C -0.0417 -1.3144 -1.2616
C 1.0073 -0.8383 0.7708
H 1.4140 2.3932 1.7203
H 1.9568 -2.0002 -0.8573
C -0.6367 0.5773 2.1693
O -1.6716 2.7207 2.2228
O -1.4552 -1.6890 -3.3888
H 0.0856 0.4195 2.9740
H 0.4566 -2.8834 -4.1497
H -1.6166 0.2695 2.5295
O 0.7042 -2.5815 -3.2733
H 0.3963 3.7818 1.2413